Calculated tautomers (gas phase, 298.15 K, from a machine-learned potential, ±0.3 kcal/mol)

| tautomer A | tautomer B | ΔH (A to B) (kcal/mol) | ΔG (A to B) (kcal/mol) |
| --- | --- | --- | --- |
| O=C(CO)OCCO | OC=C(O)OCCO | 26.6 | 27.1 |
| O=C(CO)OCCO | O=CC(O)OCCO | 17.0 | 17.9 |
| O=C(CO)OCCl | OC=C(O)OCCl | 24.9 | 24.9 |
| O=C(CO)OCCl | O=CC(O)OCCl | 14.8 | 15.1 |
| O=C(CO)OCF | OC=C(O)OCF | 25.0 | 24.9 |
| O=C(CO)OCF | O=CC(O)OCF | 14.9 | 15.1 |